Computed vibrations (isolated molecules, harmonic):

**CC(C)(C)[C@H]1CCCN1, C8H17N**

Harmonic vibrations (cm^-1): 36, 104, 204, 222, 255, 270, 294, 295, 331, 352, 384, 456, 506, 570, 629, 728, 831, 866, 900, 919, 944, 949, 952, 959, 982, 1005, 1034, 1046, 1097, 1105, 1140, 1187, 1222, 1245, 1260, 1269, 1296, 1305, 1327, 1348, 1376, 1388, 1395, 1402, 1425, 1445, 1483, 1491, 1493, 1499, 1504, 1515, 1516, 1528, 1530, 2952, 2956, 3020, 3025, 3032, 3062, 3065, 3088, 3092, 3097, 3099, 3106, 3111, 3114, 3123, 3125, 3557
Zero-point energy: 6.599 eV
Entropy at 298.15 K (vibrations below 60 cm^-1 counted as 60): 399.8 J/(mol K)
Rotational constants (GHz): 2.736, 1.196, 1.066

**CC(C)(C)[C@H]1CCCN1C#N, C9H16N2**

Harmonic vibrations (cm^-1): 64, 90, 138, 154, 215, 233, 263, 274, 285, 305, 337, 347, 386, 433, 489, 530, 554, 605, 625, 742, 849, 859, 891, 943, 946, 955, 957, 961, 999, 1035, 1047, 1083, 1116, 1158, 1180, 1202, 1244, 1253, 1260, 1278, 1309, 1330, 1346, 1364, 1380, 1392, 1404, 1405, 1433, 1487, 1490, 1492, 1498, 1506, 1516, 1518, 1528, 1533, 2270, 3022, 3026, 3029, 3030, 3034, 3067, 3078, 3102, 3104, 3106, 3111, 3111, 3112, 3122, 3128, 3136
Zero-point energy: 6.559 eV
Entropy at 298.15 K (vibrations below 60 cm^-1 counted as 60): 433.6 J/(mol K)
Rotational constants (GHz): 1.394, 1.065, 0.739

**CC(C)(C)[C@H]1CCN[C@H](NN)N1, C8H20N4**

Harmonic vibrations (cm^-1): 54, 79, 106, 180, 203, 219, 235, 266, 272, 278, 296, 327, 332, 342, 381, 438, 448, 465, 521, 539, 564, 705, 739, 791, 799, 842, 897, 910, 943, 948, 952, 960, 975, 990, 1019, 1039, 1046, 1063, 1115, 1136, 1169, 1190, 1193, 1226, 1236, 1260, 1276, 1300, 1310, 1338, 1354, 1380, 1388, 1397, 1400, 1400, 1410, 1427, 1464, 1479, 1488, 1492, 1494, 1497, 1500, 1510, 1514, 1526, 1530, 1695, 2955, 3012, 3025, 3026, 3030, 3032, 3054, 3086, 3095, 3099, 3102, 3103, 3107, 3112, 3124, 3407, 3516, 3528, 3550, 3565
Zero-point energy: 8.046 eV
Entropy at 298.15 K (vibrations below 60 cm^-1 counted as 60): 461.5 J/(mol K)
Rotational constants (GHz): 1.339, 0.693, 0.552

**CC(C)(C)[C@H]1CCN[C@H](NS(=O)(=O)c2cccs2)C1, C13H22N2O2S2**

Harmonic vibrations (cm^-1): 20, 23, 38, 52, 68, 106, 139, 154, 170, 194, 234, 247, 257, 267, 274, 307, 314, 323, 336, 349, 374, 402, 430, 444, 472, 478, 493, 507, 524, 553, 575, 594, 620, 649, 684, 727, 764, 767, 814, 835, 864, 868, 872, 908, 930, 938, 947, 950, 957, 960, 970, 1004, 1028, 1035, 1044, 1074, 1085, 1088, 1111, 1125, 1135, 1186, 1198, 1217, 1228, 1234, 1253, 1272, 1282, 1300, 1313, 1334, 1341, 1360, 1379, 1386, 1402, 1402, 1405, 1409, 1430, 1433, 1449, 1462, 1478, 1487, 1491, 1493, 1496, 1506, 1514, 1517, 1523, 1527, 1552, 2953, 2957, 3023, 3027, 3034, 3046, 3056, 3090, 3095, 3097, 3099, 3100, 3102, 3108, 3116, 3117, 3118, 3221, 3234, 3252, 3538, 3569
Zero-point energy: 9.465 eV
Entropy at 298.15 K (vibrations below 60 cm^-1 counted as 60): 589.8 J/(mol K)
Rotational constants (GHz): 0.440, 0.255, 0.193

**CC(C)(C)[C@H]1CCN[C@@H](NS(=O)(=O)c2cccs2)C1, C13H22N2O2S2**

Harmonic vibrations (cm^-1): 6, 26, 34, 46, 84, 98, 118, 153, 185, 195, 229, 251, 268, 271, 292, 296, 311, 316, 331, 344, 358, 387, 391, 447, 465, 484, 492, 502, 554, 562, 576, 601, 611, 677, 713, 729, 765, 774, 825, 858, 864, 872, 875, 917, 927, 930, 948, 951, 958, 970, 981, 1016, 1034, 1036, 1043, 1082, 1087, 1112, 1118, 1128, 1164, 1177, 1182, 1205, 1229, 1254, 1260, 1276, 1286, 1304, 1316, 1336, 1357, 1373, 1379, 1381, 1389, 1401, 1403, 1407, 1417, 1431, 1445, 1450, 1476, 1487, 1492, 1494, 1496, 1498, 1505, 1515, 1518, 1528, 1552, 2967, 2978, 3023, 3024, 3026, 3033, 3034, 3044, 3089, 3095, 3097, 3099, 3104, 3111, 3114, 3116, 3134, 3221, 3233, 3251, 3471, 3524
Zero-point energy: 9.463 eV
Entropy at 298.15 K (vibrations below 60 cm^-1 counted as 60): 590.1 J/(mol K)
Rotational constants (GHz): 0.521, 0.185, 0.180

**CC(C)(C)[C@H]1CCN[C@H]([Si](C)(C)C)C1, C12H27NSi**

Harmonic vibrations (cm^-1): 21, 32, 63, 106, 142, 151, 162, 178, 181, 205, 210, 217, 221, 235, 253, 261, 272, 284, 323, 329, 342, 384, 400, 443, 461, 497, 518, 578, 628, 660, 675, 693, 699, 759, 770, 782, 813, 838, 853, 862, 873, 895, 910, 944, 947, 951, 957, 970, 1022, 1043, 1062, 1082, 1103, 1135, 1166, 1203, 1210, 1221, 1260, 1270, 1284, 1285, 1286, 1293, 1315, 1325, 1336, 1348, 1388, 1399, 1400, 1402, 1405, 1429, 1459, 1460, 1461, 1470, 1471, 1476, 1478, 1484, 1488, 1491, 1493, 1497, 1509, 1513, 1517, 1527, 2926, 2979, 3016, 3021, 3022, 3022, 3023, 3025, 3028, 3033, 3042, 3075, 3076, 3091, 3094, 3097, 3100, 3102, 3103, 3104, 3106, 3109, 3113, 3115, 3116, 3117, 3522
Zero-point energy: 10.141 eV
Entropy at 298.15 K (vibrations below 60 cm^-1 counted as 60): 561.5 J/(mol K)
Rotational constants (GHz): 0.963, 0.382, 0.339